**Calculated geometry and vibrations (isolated molecules, Å, at the energy minimum)**

**O=[N+]([O-])Cc1ccc(Cl)cc1, C7H6ClNO2**

17
C7H6ClNO2
Cl 0.111 4.073 0.477
H 1.148 -2.314 -0.009
O 0.050 -2.388 -2.176
C 1.163 0.328 -0.383
H 1.942 2.300 -0.759
H -1.683 -0.338 1.328
H 1.961 -0.176 -0.910
C -0.887 0.237 0.876
H -0.381 -2.381 0.925
C 0.147 -0.418 0.210
O -1.794 -2.516 -1.036
H -1.700 2.138 1.476
C 0.146 -1.913 0.101
C -0.905 1.623 0.960
C 0.121 2.348 0.368
N -0.595 -2.319 -1.142
C 1.156 1.714 -0.306

Frequencies (harmonic, cm-1): 22, 35, 64, 157, 231, 323, 349, 391, 415, 475, 507, 602, 642, 682, 709, 779, 830, 842, 880, 931, 971, 984, 989, 1038, 1121, 1126, 1199, 1205, 1236, 1312, 1341, 1349, 1405, 1442, 1485, 1533, 1615, 1626, 1648, 3111, 3184, 3190, 3191, 3216, 3217
Zero-point energy: 76.6 kcal/mol
Entropy at 298.15 K (vibrations below 60 cm^-1 counted as 60): 412.9 J/(mol K)
Rotational constants (GHz): 2.778, 0.437, 0.411

**CC(=O)[C@@H]1CC[C@H](C2CCC2)C1=O, C11H16O2**

29
C11H16O2
H -0.922 -2.892 0.689
H 2.468 3.166 0.728
C -2.397 -0.753 0.114
C 2.751 1.001 0.581
O -2.279 -0.831 1.316
C -0.426 -2.350 -0.113
C 2.146 2.260 1.239
H -4.170 -0.739 -1.053
H 0.252 1.191 1.489
H 0.067 2.553 0.366
H 2.282 2.387 2.310
C 1.490 0.928 -0.309
C -1.376 -1.392 -0.823
C -0.458 -0.270 -1.335
C 0.918 -0.422 -0.700
H 1.610 -2.016 0.632
H 1.640 1.521 -1.212
C -3.524 -0.018 -0.552
O -0.790 0.604 -2.097
H -1.909 -1.815 -1.675
H 3.718 1.085 0.090
H 0.376 -0.964 1.324
H 2.778 0.171 1.287
H -3.126 0.647 -1.319
C 0.706 -1.454 0.408
H 1.551 -0.864 -1.479
H -4.097 0.535 0.185
C 0.758 1.800 0.739
H -0.034 -3.071 -0.831

Frequencies (harmonic, cm-1): 26, 60, 68, 117, 126, 152, 172, 184, 267, 286, 310, 363, 442, 479, 520, 548, 594, 626, 666, 681, 749, 784, 807, 852, 885, 908, 933, 938, 953, 959, 975, 996, 1029, 1039, 1047, 1090, 1120, 1157, 1165, 1183, 1193, 1199, 1213, 1239, 1255, 1261, 1264, 1278, 1286, 1304, 1312, 1338, 1351, 1365, 1389, 1399, 1476, 1484, 1484, 1487, 1492, 1508, 1520, 1763, 1789, 3001, 3043, 3055, 3057, 3060, 3069, 3070, 3071, 3084, 3115, 3117, 3119, 3122, 3129, 3135, 3166
Zero-point energy: 157.7 kcal/mol
Entropy at 298.15 K (vibrations below 60 cm^-1 counted as 60): 468.3 J/(mol K)
Rotational constants (GHz): 1.307, 0.554, 0.532

**O=C(Nc1cnn(C(F)F)c1)Nc1cnsn1, C7H6F2N6OS**

23
C7H6F2N6OS
F -3.823 2.699 -1.674
H -2.118 1.436 0.409
N 0.577 -1.741 1.793
H 1.026 0.962 -2.510
F -2.638 4.173 -0.634
H 1.999 -3.819 3.067
C 2.344 -3.427 2.123
C -0.302 0.759 -0.708
C -0.161 -0.712 1.198
N 0.320 -0.257 0.017
N -0.630 2.222 -2.401
S 3.650 -3.090 0.161
C -2.613 3.296 -1.659
C -1.439 1.475 -0.420
H 0.171 -2.037 2.664
C 0.159 1.262 -1.946
H 1.161 -0.680 -0.351
N 2.353 -2.093 0.253
O -1.158 -0.297 1.753
C 1.720 -2.378 1.374
N -1.591 2.337 -1.466
H -2.433 3.812 -2.596
N 3.426 -3.903 1.551

Frequencies (harmonic, cm-1): 14, 29, 51, 65, 74, 96, 116, 120, 237, 278, 289, 334, 364, 412, 430, 477, 501, 519, 586, 614, 635, 641, 670, 691, 700, 758, 776, 806, 816, 824, 855, 864, 865, 896, 1000, 1012, 1045, 1075, 1118, 1131, 1196, 1204, 1213, 1298, 1317, 1345, 1382, 1402, 1407, 1431, 1450, 1476, 1528, 1583, 1620, 1658, 1778, 3169, 3218, 3251, 3312, 3517, 3642
Zero-point energy: 96.0 kcal/mol
Entropy at 298.15 K (vibrations below 60 cm^-1 counted as 60): 518.0 J/(mol K)
Rotational constants (GHz): 1.333, 0.157, 0.144

**CP(C)C(=O)/C=C/[C@@H](O)P(C)C, C8H16O2P2**

28
C8H16O2P2
H 0.399 -1.808 1.134
H -3.884 0.117 -1.403
C -3.063 -0.388 -0.894
C -3.715 0.876 1.537
C 1.655 -1.002 -1.188
H 1.906 -2.001 -0.814
H -4.540 1.419 1.076
H -4.047 -0.113 1.846
P -2.344 0.784 0.334
H -0.090 0.295 -1.060
H 4.060 0.462 1.383
O -1.525 -0.725 2.428
C -0.084 -0.994 0.604
P 3.141 0.078 -0.812
H -3.444 -1.291 -0.418
H 1.965 1.952 -1.802
H -2.319 -0.661 -1.639
H 3.178 2.483 -0.639
C 0.404 -0.527 -0.553
C 3.294 -0.206 0.991
H 1.617 1.870 -0.060
H 2.298 -1.099 -3.022
H 3.615 -1.230 1.180
C 2.391 1.752 -0.819
H 2.357 -0.018 1.516
H -3.389 1.424 2.418
C -1.274 -0.429 1.273
O 1.440 -1.020 -2.595

Frequencies (harmonic, cm-1): 30, 45, 55, 66, 90, 145, 162, 163, 181, 187, 200, 213, 223, 244, 259, 264, 278, 325, 352, 389, 406, 462, 533, 630, 655, 681, 693, 720, 738, 739, 829, 837, 868, 890, 893, 917, 926, 969, 975, 1013, 1053, 1102, 1170, 1214, 1267, 1306, 1313, 1318, 1320, 1332, 1333, 1390, 1460, 1463, 1465, 1471, 1477, 1479, 1480, 1482, 1674, 1687, 3002, 3028, 3033, 3035, 3041, 3118, 3121, 3122, 3127, 3128, 3132, 3140, 3143, 3153, 3158, 3800
Zero-point energy: 142.6 kcal/mol
Entropy at 298.15 K (vibrations below 60 cm^-1 counted as 60): 545.0 J/(mol K)
Rotational constants (GHz): 1.203, 0.345, 0.318

**CP(C)C(=O)/C=C\[C@@H](O)P(C)C, C8H16O2P2**

28
C8H16O2P2
H 3.625 0.377 0.847
P 2.011 -0.616 2.429
C -3.051 0.440 -2.913
H -2.917 1.247 -3.632
H 2.970 -2.176 0.803
H -0.585 2.727 0.081
H -0.106 -0.622 -1.163
H -4.089 0.111 -2.965
H 3.041 1.563 2.033
H 1.897 -2.980 1.958
H -2.390 -0.387 -3.169
H -3.900 -0.801 -0.252
O 0.362 -1.235 0.400
H -2.502 -0.373 0.735
C 2.666 -2.219 1.848
O -0.202 0.019 -1.887
C -0.830 1.157 -1.371
C 0.799 -0.301 1.064
C -0.326 1.685 -0.071
C 0.349 1.098 0.937
H -2.277 -1.319 -0.752
C 3.350 0.529 1.890
H 3.518 -2.493 2.468
H 4.221 0.351 2.519
H -0.682 1.949 -2.112
H 0.609 1.726 1.782
P -2.712 1.058 -1.220
C -2.849 -0.515 -0.288

Frequencies (harmonic, cm-1): 26, 41, 56, 75, 106, 155, 170, 172, 180, 198, 205, 222, 233, 247, 259, 270, 277, 359, 385, 426, 465, 593, 643, 685, 691, 696, 717, 735, 741, 791, 832, 834, 868, 887, 892, 910, 922, 930, 971, 973, 1010, 1059, 1134, 1188, 1265, 1311, 1320, 1323, 1334, 1339, 1441, 1462, 1462, 1464, 1467, 1477, 1477, 1478, 1480, 1483, 1630, 1681, 3028, 3032, 3034, 3037, 3042, 3122, 3125, 3125, 3128, 3131, 3131, 3138, 3142, 3146, 3163, 3576
Zero-point energy: 143.3 kcal/mol
Entropy at 298.15 K (vibrations below 60 cm^-1 counted as 60): 533.5 J/(mol K)
Rotational constants (GHz): 1.670, 0.322, 0.309

**C[S@@](=O)c1cccc(/C=C/Oc2ccccc2)c1, C15H14O2S**

32
C15H14O2S
C 0.498 0.261 -1.513
H 0.827 -0.935 0.981
C 1.815 -3.227 -1.971
H -4.736 4.532 1.135
H -2.845 5.907 0.314
C -2.704 2.056 0.014
H -2.676 0.982 -0.101
H -0.436 0.752 0.347
C 1.527 -2.837 0.368
C -3.871 4.059 0.696
C 0.992 -1.077 -1.188
C 1.882 -3.698 -0.667
O -0.524 2.309 -1.021
H -4.638 2.069 0.927
C -0.172 1.042 -0.663
C 1.377 -1.931 -2.226
C -1.692 4.226 -0.326
C -3.813 2.676 0.583
C -2.808 4.830 0.234
H -0.854 4.806 -0.685
H 2.202 -4.711 -0.459
H 0.671 0.630 -2.516
H 1.315 -1.579 -3.247
C 1.085 -1.550 0.128
H 3.646 -2.195 2.063
H 2.093 -3.872 -2.793
S 1.597 -3.393 2.070
C 3.382 -3.235 2.243
H 3.625 -3.524 3.263
H 3.874 -3.894 1.531
C -1.645 2.840 -0.427
O 1.006 -2.320 2.904

Frequencies (harmonic, cm-1): 14, 31, 37, 46, 88, 96, 120, 188, 211, 229, 244, 267, 269, 307, 329, 364, 409, 420, 454, 480, 491, 512, 568, 606, 622, 640, 689, 702, 704, 709, 769, 794, 831, 838, 863, 911, 919, 929, 937, 952, 959, 975, 982, 993, 1000, 1011, 1018, 1044, 1090, 1099, 1103, 1126, 1152, 1172, 1184, 1189, 1231, 1274, 1289, 1320, 1328, 1337, 1343, 1353, 1360, 1452, 1460, 1469, 1492, 1509, 1530, 1617, 1640, 1642, 1648, 1712, 3043, 3154, 3157, 3171, 3175, 3178, 3182, 3186, 3190, 3194, 3202, 3204, 3210, 3215
Zero-point energy: 157.5 kcal/mol
Entropy at 298.15 K (vibrations below 60 cm^-1 counted as 60): 546.7 J/(mol K)
Rotational constants (GHz): 0.742, 0.151, 0.134